**Calculated bonds broken and formed (gas phase, 298.15 K, bond dissociation enthalpies in kJ/mol, ±1.9 kJ/mol)**

CSCSCOC(C)=O + F (hydrogen fluoride) → CC(=O)OCSCF + CS (methanethiol); broken C-S in CSCSCOC(C)=O 284, F-H in F (hydrogen fluoride) 570; formed C-F in CC(=O)OCSCF 442, S-H in CS (methanethiol) 360; ΔH 854 - 802 = 52 kJ/mol

CSC[SiH3] + C (methane) → CC[SiH3] + CS (methanethiol); broken C-S in CSC[SiH3] 294, C-H in C (methane) 438; formed C-C in CC[SiH3] 362, S-H in CS (methanethiol) 360; ΔH 732 - 722 = 10 kJ/mol